**Heats of reaction (calculated, isolated molecules, 298.15 K, from a machine-learned potential, ±3 kJ/mol)**

reaction	ΔH (kJ/mol)	ΔG (kJ/mol)	log10 K
CC#CCOS(=O)(=O)c1ccccc1 + methane, C → propyne, C#CC + CCOS(=O)(=O)c1ccccc1	10.0	6.1	-1.1
CC#CCOS(=O)(=O)c1ccccc1 + chlorine, ClCl → CC#CCOS(=O)(=O)c1ccc(Cl)cc1 + hydrogen chloride, Cl	-122.3	-119.2	20.9